Computed geometry (isolated molecules, Å, at the energy minimum):

**C=C[C@@H](OC(=O)CC(=O)O)P(C)C, C8H13O4P**

Rotational constants (GHz): 0.944, 0.483, 0.431

26
C8H13O4P
O 0.353 -2.206 -1.150
P 1.022 1.577 -1.367
H -1.042 0.331 -1.873
O 0.431 -0.518 0.351
C -0.062 2.423 -0.154
H 1.951 -0.625 -1.040
C 1.532 0.104 -0.344
H -1.398 -3.205 0.401
C -2.410 -1.356 0.611
H -0.853 1.766 0.206
O -2.592 -0.443 -0.148
C -1.160 -2.191 0.713
H 3.232 0.780 2.625
C -0.048 -1.659 -0.157
H -0.510 3.290 -0.638
H -4.117 -1.225 1.352
C 2.435 0.444 1.978
H 0.535 2.774 0.687
H 1.541 0.049 2.438
C 2.562 0.516 0.655
O -3.338 -1.780 1.487
H -0.671 1.580 -3.074
C -0.242 0.801 -2.443
H 0.231 0.063 -3.088
H -0.847 -2.216 1.755
H 3.465 0.925 0.217

**C=C[C@@H](OC(=O)CC(=O)OC)[S@@](C)=O, C8H12O5S**

Rotational constants (GHz): 0.996, 0.349, 0.333

26
C8H12O5S
C -0.492 2.041 0.860
O -0.558 2.907 1.875
O 0.437 1.958 0.100
H 1.719 -0.056 -0.578
C 1.961 -0.774 -1.359
C -0.611 -1.687 -1.148
O -2.383 0.304 -1.330
C -0.081 -2.968 -0.620
C -1.708 0.232 -0.343
C 0.591 3.758 2.006
H -2.607 1.853 0.691
H 2.749 -0.380 -1.996
H 0.530 -4.184 0.974
H -0.067 -2.494 1.434
H 0.379 4.400 2.853
O -0.805 -0.746 -0.103
H -1.841 0.666 1.751
H 0.729 4.343 1.101
O 0.806 -2.079 -3.355
C -1.746 1.201 0.807
H -1.535 -1.829 -1.709
C 0.141 -3.225 0.667
S 0.531 -0.959 -2.422
H 1.480 3.161 2.186
H 2.244 -1.742 -0.954
H 0.138 -3.700 -1.386

**C=C[C@@H](OC(=O)CC(=O)OC)[S@](C)=O, C8H12O5S**

Rotational constants (GHz): 0.994, 0.347, 0.302

26
C8H12O5S
O -0.881 -0.303 -0.285
C 1.571 1.445 -0.795
H -3.409 -2.247 0.791
H -4.702 -0.663 -0.547
C 0.615 0.758 -1.742
O 1.974 2.612 -1.298
H -0.217 1.428 -1.946
O 0.582 -1.619 -1.401
H 3.786 2.727 -0.289
C -1.444 -1.428 0.377
C 0.711 -1.668 2.007
S -1.034 -1.299 2.173
O 1.930 1.002 0.265
H 1.204 -0.877 1.445
H -0.986 -2.352 0.023
H 3.146 4.228 -1.017
H 1.103 -1.703 3.021
O -1.672 -2.491 2.782
C 0.131 -0.538 -1.149
C 2.900 3.329 -0.466
H 1.135 0.548 -2.674
H 2.434 3.572 0.485
H -3.148 0.215 -1.033
H 0.821 -2.637 1.526
C -3.627 -0.585 -0.488
C -2.926 -1.454 0.236

**C=C[C@@H](OC(=O)CC(C)=O)C(C)=O, C9H12O4**

Rotational constants (GHz): 1.315, 0.492, 0.444

25
C9H12O4
H -1.055 -2.633 2.025
H -0.897 -3.063 0.303
C -1.125 1.349 -3.232
C 0.343 1.538 -0.114
O 1.420 1.117 0.233
C -0.762 -0.975 0.762
H 0.638 0.344 -2.662
H -2.082 1.754 -2.928
C 1.774 -1.738 2.057
C 0.951 -2.749 1.313
C -0.628 0.648 -0.901
H 2.734 -2.170 2.316
H 1.920 -0.860 1.424
O -1.145 -0.125 1.526
C -0.129 2.937 0.141
O 1.394 -3.800 0.915
C -0.528 -2.420 1.096
O -0.465 -0.722 -0.527
H -0.530 3.377 -0.773
H -0.938 2.892 0.872
H -0.853 1.442 -4.272
H -1.652 0.962 -0.694
H 1.248 -1.402 2.951
H 0.685 3.542 0.527
C -0.317 0.754 -2.358